**Computed enthalpies of isomers of C11H13N7O2S (gas phase, 298.15 K, ±0.9 kcal/mol)**

isomer: ΔH relative to the lowest isomer listed (kcal/mol)
N[C@H]1CS[C@H](C#CNc2ccnnn2)[C@@H]1C(/C=N/O)=N/O: 136.0
CC(=O)N(CCCc1nnns1)c1cc(N(O)C#N)c[nH]1: 61.5
O/N=C(\COc1nnc2ncncc2n1)[C@H]1NCCCS1: 58.4
CCN(Cc1nc2cnsc2nc1OCO)c1c[nH]nn1: 17.9
COc1c(N)nc(NC(C)=O)c(C)c1/C=N/c1nnns1: 14.1
CN(CN)c1ccccc1N(C=O)C(=O)Nc1nnns1: 0.0